Computed electron affinities of radicals (isolated molecules, 298.15 K, ±2 kJ/mol)

radical,anion,electron affinity (kJ/mol)
[C]#Cc1ccc(C(=O)OO)cc1,[C-]#Cc1ccc(C(=O)OO)cc1,360
C#Cc1ccc(C(=O)O[O])cc1,C#Cc1ccc(C(=O)O[O-])cc1,245